**Computed conformers (gas phase, atoms numbered as in the SMILES, hydrogens last, machine-learned potential, ±0.004 eV)**

COC(=O)N[C@@]12CC[C@@H](N)[C@H]1S[C@@H](C)C2:

conformer: shape | relative energy (eV)
- 1: C1-O2-C3-O4 1°; O2-C3-N5-C6 -172°; C3-N5-C6-C7 70°; C8-C9-N10-H25 -64°; hydrogen bond N5-H···N10 2.05 Å | 0.000
- 2: C1-O2-C3-O4 -1°; O2-C3-N5-C6 165°; C3-N5-C6-C7 74°; C8-C9-N10-H25 176° | 0.070
- 3: C1-O2-C3-O4 0°; O2-C3-N5-C6 13°; C3-N5-C6-C7 66°; C8-C9-N10-H25 -63°; hydrogen bond N5-H···N10 2.05 Å | 0.110
- 4: C1-O2-C3-O4 1°; O2-C3-N5-C6 -21°; C3-N5-C6-C7 78°; C8-C9-N10-H25 176° | 0.157

COC(=O)N[C@@]12CC[C@H](N)[C@@H]1S[C@@H](C)C2:

- 1: C1-O2-C3-O4 1°; O2-C3-N5-C6 -174°; C3-N5-C6-C7 -177°; C8-C9-N10-H25 175° | 0.000
- 2: C1-O2-C3-O4 1°; O2-C3-N5-C6 -174°; C3-N5-C6-C7 -60°; C8-C9-N10-H25 67° | 0.008
- 3: C1-O2-C3-O4 0°; O2-C3-N5-C6 172°; C3-N5-C6-C7 64°; C8-C9-N10-H25 -66° | 0.008
- 4: C1-O2-C3-O4 0°; O2-C3-N5-C6 172°; C3-N5-C6-C7 63°; C8-C9-N10-H25 64° | 0.008
- 5: C1-O2-C3-O4 -1°; O2-C3-N5-C6 168°; C3-N5-C6-C7 68°; C8-C9-N10-H25 -170° | 0.025

NS(=O)(=O)C(F)(F)c1c(O)ncnc1CCC=O:

- 1: H19-N1-S2-O3 170°; N1-S2-C5-F6 52°; S2-C5-C8-C9 -83°; C8-C9-O10-H21 177°; N13-C14-C15-C16 26°; hydrogen bond N1-H···O18 2.00 Å | 0.000
- 2: H19-N1-S2-O3 -180°; N1-S2-C5-F6 -54°; S2-C5-C8-C9 89°; C8-C9-O10-H21 -178°; N13-C14-C15-C16 81° | 0.098
- 3: H19-N1-S2-O3 -44°; N1-S2-C5-F6 -58°; S2-C5-C8-C9 -87°; C8-C9-O10-H21 178°; N13-C14-C15-C16 16° | 0.099
- 4: H19-N1-S2-O3 137°; N1-S2-C5-F6 -54°; S2-C5-C8-C9 93°; C8-C9-O10-H21 -178°; N13-C14-C15-C16 40° | 0.143
- 5: H19-N1-S2-O3 -180°; N1-S2-C5-F6 -51°; S2-C5-C8-C9 88°; C8-C9-O10-H21 -178°; N13-C14-C15-C16 86° | 0.189